Proton affinities (computed, isolated molecules, 298.15 K, machine-learned potential, ±2 kJ/mol):

CSCC=Cc1cccc(C(F)(F)F)c1:

ion formed,atom,proton affinity (kJ/mol)
C[SH+]CC=Cc1cccc(C(F)(F)F)c1,S,842

CCC(=O)C=CCOC(C)=O:

ion formed,atom,proton affinity (kJ/mol)
CCC(=O)C=CCOC(C)=[OH+],O,900
CCC(=[OH+])C=CCOC(C)=O,O,858

CC(=O)Oc1cccc(C(=O)NCC=O)c1:

ion formed,atom,proton affinity (kJ/mol)
CC(=O)Oc1cccc(C(=[OH+])NCC=O)c1,O,909
CC(=[OH+])Oc1cccc(C(=O)NCC=O)c1,O,830

CC(CCC1CC1)N(C)C:

ion formed,atom,proton affinity (kJ/mol)
CC(CCC1CC1)[NH+](C)C,N,996